# Reaction enthalpies from bond strengths (calculated, gas phase, 298.15 K, bond dissociation enthalpies in kcal/mol, ±0.5 kcal/mol)

CSc1ncccc1-c1ccccc1 + hydrogen ([H][H]) -> benzene (c1ccccc1) + 2-methylthiopyridine (CSc1ccccn1)
Broken: C-C in CSc1ncccc1-c1ccccc1 117.8, H-H in hydrogen ([H][H]) 104.1
Formed: C-H in benzene (c1ccccc1) 112.6, C-H in 2-methylthiopyridine (CSc1ccccn1) 113.5
ΔH = 221.9 - 226.1 = -4.2 kcal/mol

Cc1cccnc1Br + hydrogen peroxide (OO) -> water (O) + OCc1cccnc1Br
Broken: H-C in Cc1cccnc1Br 90.7, O-O in hydrogen peroxide (OO) 50.1
Formed: H-O in water (O) 118.6, C-O in OCc1cccnc1Br 82.1
ΔH = 140.8 - 200.7 = -59.9 kcal/mol